**Bond lengths and angles of C#CCN(C)C(=O)CO (computed, gas phase, atoms numbered as in the SMILES, hydrogens last)**

| bond | length (Å) |
| --- | --- |
| C1#C2 | 1.205 |
| C2-C3 | 1.466 |
| C3-N4 | 1.453 |
| N4-C5 | 1.449 |
| N4-C6 | 1.355 |
| C6=O7 | 1.224 |
| C6-C8 | 1.523 |
| C8-O9 | 1.396 |

| angle | value (degrees) |
| --- | --- |
| C1-C2-C3 | 178.7 |
| C2-C3-N4 | 112.1 |
| C3-N4-C5 | 116.6 |
| C3-N4-C6 | 118.5 |
| C5-N4-C6 | 123.5 |
| N4-C6-O7 | 123.1 |
| N4-C6-C8 | 118.1 |
| O7-C6-C8 | 118.8 |
| C6-C8-O9 | 109.5 |